**Computed reaction enthalpies from bond strengths (isolated molecules, 298.15 K, bond dissociation enthalpies in kcal/mol, ±0.5 kcal/mol)**

C=C(C1CO1)N(C)C + F (hydrogen fluoride) → FC1CO1 (fluorooxirane) + C=CN(C)C: ΔH 9.7 kcal/mol
  broken: C-C in C=C(C1CO1)N(C)C 102.9, F-H in F (hydrogen fluoride) 136.3
  formed: C-F in FC1CO1 (fluorooxirane) 122.3, C-H in C=CN(C)C 107.2

CSCC(C)(C)C(C)=O + C (methane) → CCSC + CC(=O)C(C)C: ΔH 4.7 kcal/mol
  broken: C-C in CSCC(C)(C)C(C)=O 69.8, C-H in C (methane) 104.7
  formed: C-C in CCSC 81.9, C-H in CC(=O)C(C)C 87.9

O=C1CCCN1O + OO (hydrogen peroxide) → O=C1CC(O)CN1O + O (water): ΔH -63.6 kcal/mol
  broken: C-H in O=C1CCCN1O 99.1, O-O in OO (hydrogen peroxide) 50.1
  formed: C-O in O=C1CC(O)CN1O 94.2, H-O in O (water) 118.6

NC(=O)CC(O)CCl + S (hydrogen sulfide) → NC(=O)CC(O)C(S)Cl + [H][H] (hydrogen): ΔH 13.6 kcal/mol
  broken: C-H in NC(=O)CC(O)CCl 99.1, S-H in S (hydrogen sulfide) 90.9
  formed: C-S in NC(=O)CC(O)C(S)Cl 72.3, H-H in [H][H] (hydrogen) 104.1